Bonds broken and formed (calculated, isolated molecules, 298.15 K, bond dissociation enthalpies in kJ/mol, machine-learned potential, ±2 kJ/mol)

O=C(O)c1nccs1 + ammonia, N -> hydroxylamine, NO + O=Cc1nccs1: ΔH 257 kJ/mol
  broken: O-C in O=C(O)c1nccs1 462, N-H in ammonia, N 449
  formed: O-N in hydroxylamine, NO 266, C-H in O=Cc1nccs1 388